Distorted molecules, calculated positions (Å) and forces (kJ/mol/Å, ±0.9). Atoms in the order of the SMILES, hydrogens last

Cc1ccc(F)cc1

Energy above the relaxed shape: 19.9 kJ/mol

{"atoms": ["C", "C", "C", "C", "C", "F", "C", "C", "H", "H", "H", "H", "H", "H", "H"],
 "positions": [[0.744, 1.716, 1.238], [0.286, 0.535, 0.398], [-0.886, 0.674, -0.4], [-1.355, -0.34, -1.176], [-0.642, -1.525, -1.159], [-1.126, -2.593, -1.891], [0.471, -1.72, -0.387], [0.95, -0.619, 0.372], [0.242, 1.669, 2.213], [1.817, 1.659, 1.411], [0.465, 2.65, 0.822], [-1.404, 1.633, -0.383], [-2.228, -0.281, -1.794], [0.997, -2.665, -0.377], [1.785, -0.801, 1.023]],
 "forces": [[-21.2, -135.8, 70.1], [-153.3, 273.9, -40.2], [57.2, 115.2, 79.1], [-1.4, -64.9, -36.7], [-30.7, -154.4, -36.8], [39.4, 95.4, 48.1], [50.3, 54.9, 17.6], [42.5, -285.3, -16.9], [19.2, -1.8, -8.2], [-2.2, 17.1, -3.3], [-5.2, 77.0, -58.4], [8.2, -25.8, -2.1], [-26.2, 19.0, -10.1], [-14.4, 3.0, -5.4], [37.9, 12.6, 3.0]]}

Bond to hydrogen, length, relaxed length, force on H away from its neighbour:
C1–H9 1.098 1.090 -16.0
C1–H10 1.088 1.089 -3.6
C1–H11 1.060 1.088 92.1
C3–H12 1.090 1.082 -26.6
C4–H13 1.071 1.080 28.2
C7–H14 1.082 1.081 -9.7
C8–H15 1.074 1.082 29.1

COC(=O)COCOCS(C)(=O)=O

Energy above the relaxed shape: 40.6 kJ/mol

{"atoms": ["C", "O", "C", "O", "C", "O", "C", "O", "C", "S", "C", "O", "O", "H", "H", "H", "H", "H", "H", "H", "H", "H", "H", "H", "H"],
 "positions": [[-0.028, 3.935, 0.316], [-0.472, 2.722, 1.025], [0.328, 1.638, 0.796], [1.335, 1.68, 0.133], [-0.214, 0.489, 1.538], [0.551, -0.646, 1.273], [-0.051, -1.818, 1.569], [-1.116, -2.113, 0.726], [-0.792, -2.519, -0.574], [-0.531, -1.179, -1.757], [1.253, -0.905, -1.797], [-0.94, -1.752, -3.019], [-1.182, -0.014, -1.289], [0.996, 4.198, 0.65], [-0.018, 3.716, -0.739], [-0.763, 4.683, 0.6], [-0.29, 0.665, 2.618], [-1.29, 0.298, 1.163], [0.724, -2.67, 1.469], [-0.457, -1.865, 2.575], [0.07, -3.17, -0.613], [-1.628, -3.068, -0.997], [1.548, -0.512, -0.857], [1.678, -1.808, -2.138], [1.33, -0.111, -2.61]],
 "forces": [[24.9, -78.8, 103.9], [82.3, -4.7, -61.0], [16.9, 190.6, -7.5], [-45.4, -26.5, 18.4], [-258.0, -119.3, -7.0], [138.1, 51.8, -32.2], [87.8, -250.8, 6.4], [-71.1, -26.4, -44.4], [-22.5, 18.7, 30.2], [73.6, -111.7, -99.0], [-188.8, 160.9, -176.1], [41.3, 13.9, 37.8], [-47.9, 111.1, 54.4], [-66.9, -7.7, -18.7], [-6.1, 13.7, -30.3], [18.6, -4.0, -17.0], [19.9, 25.3, -14.0], [148.7, 51.4, 48.1], [-80.4, 140.6, 13.8], [-16.0, 21.5, 18.4], [45.9, -15.2, 8.6], [-20.8, 13.3, 6.5], [47.1, 14.1, 70.6], [70.0, -87.9, -13.6], [9.1, -93.9, 103.3]]}

Bond to hydrogen, length, relaxed length, force on H away from its neighbour:
C1–H14 1.109 1.086 -69.2
C1–H15 1.078 1.087 26.8
C1–H16 1.086 1.083 -19.8
C5–H17 1.097 1.093 -11.1
C5–H18 1.155 1.090 -162.6
C7–H19 1.156 1.092 -158.7
C7–H20 1.086 1.092 22.1
C9–H21 1.081 1.095 45.4
C9–H22 1.086 1.088 6.8
C11–H23 1.061 1.086 80.9
C11–H24 1.055 1.086 107.9
C11–H25 1.139 1.088 -138.6